# Calculated conformers (isolated molecules, atoms numbered as in the SMILES, hydrogens last, machine-learned potential, ±0.004 eV)

## C#CCC(=O)[C@@H]1C[C@@H](O)[C@@H](OC)C[C@H](S(C)(=O)=O)[C@@H](S)[C@@H]1CN

conformer  shape                                                                                               energy above the lowest (eV)
1          C2-C3-C4-O5 -12°; C3-C4-C6-C7 -90°; C7-C8-O9-H31 -176°; C8-C10-O11-C12 -148°; C13-C14-S15-C16 152°  0.000
2          C2-C3-C4-O5 0°; C3-C4-C6-C7 -102°; C7-C8-O9-H31 -175°; C8-C10-O11-C12 -99°; C13-C14-S15-C16 147°    0.042
3          C2-C3-C4-O5 110°; C3-C4-C6-C7 -88°; C7-C8-O9-H31 -175°; C8-C10-O11-C12 -148°; C13-C14-S15-C16 151°  0.081
4          C2-C3-C4-O5 -14°; C3-C4-C6-C7 -85°; C7-C8-O9-H31 -176°; C8-C10-O11-C12 -148°; C13-C14-S15-C16 152°  0.109
5          C2-C3-C4-O5 159°; C3-C4-C6-C7 -96°; C7-C8-O9-H31 -162°; C8-C10-O11-C12 -93°; C13-C14-S15-C16 151°   0.169

## C#CCC(=O)[C@@H]1C[C@@H](O)[C@@H](OC)C[C@H](S(C)(=O)=O)[C@H](S)[C@@H]1CN

conformer  shape                                                                                                                                energy above the lowest (eV)
1          C2-C3-C4-O5 102°; C3-C4-C6-C7 -48°; C7-C8-O9-H31 91°; C8-C10-O11-C12 -154°; C13-C14-S15-C16 -64°; hydrogen bond O9-H···O11 2.07 Å    0.000
2          C2-C3-C4-O5 -133°; C3-C4-C6-C7 -180°; C7-C8-O9-H31 -29°; C8-C10-O11-C12 -90°; C13-C14-S15-C16 65°                                    0.079
3          C2-C3-C4-O5 -154°; C3-C4-C6-C7 -168°; C7-C8-O9-H31 96°; C8-C10-O11-C12 -156°; C13-C14-S15-C16 -56°; hydrogen bond O9-H···O11 2.02 Å  0.101
4          C2-C3-C4-O5 13°; C3-C4-C6-C7 -18°; C7-C8-O9-H31 104°; C8-C10-O11-C12 -155°; C13-C14-S15-C16 170°; hydrogen bond O9-H···O11 1.95 Å    0.195
5          C2-C3-C4-O5 2°; C3-C4-C6-C7 -115°; C7-C8-O9-H31 171°; C8-C10-O11-C12 -165°; C13-C14-S15-C16 -63°; hydrogen bond O9-H···O11 2.06 Å    0.221

## C#CCC(=O)[C@@H]1C[C@H](O)[C@@H](OC)C[C@@H](S(C)(=O)=O)[C@@H](S)[C@@H]1CN

conformer  shape                                                                                                                                 energy above the lowest (eV)
1          C2-C3-C4-O5 139°; C3-C4-C6-C7 -62°; C7-C8-O9-H31 -171°; C8-C10-O11-C12 -156°; C13-C14-S15-C16 -162°; hydrogen bond O9-H···O11 2.18 Å  0.000
2          C2-C3-C4-O5 22°; C3-C4-C6-C7 -35°; C7-C8-O9-H31 -171°; C8-C10-O11-C12 -153°; C13-C14-S15-C16 67°; hydrogen bond O9-H···O11 2.19 Å     0.113
3          C2-C3-C4-O5 -104°; C3-C4-C6-C7 -11°; C7-C8-O9-H31 -169°; C8-C10-O11-C12 -153°; C13-C14-S15-C16 70°; hydrogen bond O9-H···O11 2.13 Å   0.182
4          C2-C3-C4-O5 -127°; C3-C4-C6-C7 -178°; C7-C8-O9-H31 66°; C8-C10-O11-C12 -144°; C13-C14-S15-C16 66°                                     0.253
5          C2-C3-C4-O5 -71°; C3-C4-C6-C7 -52°; C7-C8-O9-H31 -159°; C8-C10-O11-C12 74°; C13-C14-S15-C16 70°; hydrogen bond O9-H···O11 2.15 Å      0.346

## O=C(O)CCCOc1ccccc1

conformer  shape                                                                                    energy above the lowest (eV)
1          O1-C2-O3-H14 0°; O1-C2-C4-C5 1°; C2-C4-C5-C6 -178°; C4-C5-C6-O7 -61°; C5-C6-O7-C8 177°   0.000
2          O1-C2-O3-H14 0°; O1-C2-C4-C5 6°; C2-C4-C5-C6 73°; C4-C5-C6-O7 179°; C5-C6-O7-C8 80°      0.012
3          O1-C2-O3-H14 0°; O1-C2-C4-C5 7°; C2-C4-C5-C6 70°; C4-C5-C6-O7 176°; C5-C6-O7-C8 179°     0.029
4          O1-C2-O3-H14 0°; O1-C2-C4-C5 101°; C2-C4-C5-C6 177°; C4-C5-C6-O7 61°; C5-C6-O7-C8 -179°  0.049

## O=C(O)COC(=O)[C@@H](O)CO

conformer  shape                                                                                                                    energy above the lowest (eV)
1          O1-C2-O3-H12 0°; O1-C2-C4-O5 3°; C2-C4-O5-C6 74°; C4-O5-C6-O7 5°; O5-C6-C8-O9 -176°; hydrogen bond O9-H···O7 2.07 Å      0.000
2          O1-C2-O3-H12 0°; O1-C2-C4-O5 -2°; C2-C4-O5-C6 -73°; C4-O5-C6-O7 -7°; O5-C6-C8-O9 170°; hydrogen bond O9-H···O7 2.10 Å    0.028
3          O1-C2-O3-H12 0°; O1-C2-C4-O5 -1°; C2-C4-O5-C6 177°; C4-O5-C6-O7 -2°; O5-C6-C8-O9 -178°; hydrogen bond O9-H···O7 2.06 Å   0.080
4          O1-C2-O3-H12 2°; O1-C2-C4-O5 -174°; C2-C4-O5-C6 73°; C4-O5-C6-O7 3°; O5-C6-C8-O9 177°; hydrogen bond O9-H···O7 2.07 Å    0.094
5          O1-C2-O3-H12 0°; O1-C2-C4-O5 163°; C2-C4-O5-C6 172°; C4-O5-C6-O7 -3°; O5-C6-C8-O9 -177°; hydrogen bond O9-H···O7 2.06 Å  0.114

## C[S@@](=O)C[C@@H](C#N)CF

conformer  shape                                                  energy above the lowest (eV)
1          C1-S2-C4-C5 -166°; S2-C4-C5-C6 172°; C4-C5-C8-F9 -55°  0.000
2          C1-S2-C4-C5 -72°; S2-C4-C5-C6 91°; C4-C5-C8-F9 -57°    0.003
3          C1-S2-C4-C5 -79°; S2-C4-C5-C6 146°; C4-C5-C8-F9 -60°   0.040
4          C1-S2-C4-C5 -176°; S2-C4-C5-C6 -51°; C4-C5-C8-F9 63°   0.057
5          C1-S2-C4-C5 -167°; S2-C4-C5-C6 170°; C4-C5-C8-F9 177°  0.067